Dissociation curves of C=CC(=O)CBr and OC=O, O···H, calculated (isolated molecules, molecules kept rigid in the shapes that they have in contact, zero with the same shapes far apart, ±0.1 kcal/mol):

distance (Å): interaction energy (kcal/mol)
1.41: -2.3
1.61: -8.2
1.81: -9.4
2.01: -8.8
2.21: -7.6
2.51: -5.7
2.81: -4.2
3.31: -2.5
3.81: -1.6
4.81: -0.7
5.81: -0.4
7.81: -0.2